Proton affinities (computed, gas phase, 298.15 K, machine-learned potential, ±2 kJ/mol):

**O=C(Cc1ccccc1)C(=O)OC(F)(F)F**

ion formed: atom, proton affinity (kJ/mol)
- O=C(OC(F)(F)F)C(=[OH+])Cc1ccccc1: O, 787.8
- O=C(Cc1ccccc1)C(=[OH+])OC(F)(F)F: O, 766.9

**NC(=O)c1ccc[nH]1**

- NC(=[OH+])c1ccc[nH]1: O, 885.8

**CC(C)(C)CC(N)Cc1ccccc1**

- CC(C)(C)CC([NH3+])Cc1ccccc1: N, 961.1

**C=CC1CCCC(Cl)N1**

- C=CC1CCCC(Cl)[NH2+]1: N, 911.5